# Vibrations of C=CC/C(CC(C)C)=N\C, C9H17N (calculated, isolated molecules, harmonic)

Vibrational wavenumbers, cm⁻¹: 52, 64, 77, 97, 124, 151, 173, 228, 254, 274, 314, 318, 358, 417, 435, 462, 554, 590, 678, 809, 839, 903, 921, 930, 942, 956, 977, 990, 1022, 1049, 1081, 1101, 1127, 1142, 1168, 1184, 1205, 1262, 1266, 1321, 1325, 1360, 1372, 1402, 1411, 1419, 1433, 1453, 1464, 1480, 1495, 1499, 1500, 1510, 1520, 1524, 1688, 1723, 2997, 3018, 3022, 3024, 3029, 3033, 3060, 3071, 3085, 3092, 3099, 3107, 3127, 3127, 3144, 3155, 3239
Zero-point energy: 6.622 eV
Entropy at 298.15 K (vibrations below 60 cm^-1 counted as 60): 460.4 J/(mol K)
Rotational constants (GHz): 1.827, 0.807, 0.727